Calculated conformers (isolated molecules, atoms numbered as in the SMILES, hydrogens last, ±0.1 kcal/mol)

C=CO[C@H](/C=C\C(F)F)C1CCC1:

conformer,shape,ΔE (kcal/mol)
1,C1-C2-O3-C4 3°; C2-O3-C4-C5 -74°; O3-C4-C5-C6 154°; C5-C6-C7-F8 -129°; O3-C4-C10-C11 -51°,0.00
2,C1-C2-O3-C4 5°; C2-O3-C4-C5 -76°; O3-C4-C5-C6 -29°; C5-C6-C7-F8 -124°; O3-C4-C10-C11 -55°,0.33
3,C1-C2-O3-C4 169°; C2-O3-C4-C5 -73°; O3-C4-C5-C6 -23°; C5-C6-C7-F8 -117°; O3-C4-C10-C11 -53°,1.05
4,C1-C2-O3-C4 4°; C2-O3-C4-C5 -74°; O3-C4-C5-C6 -31°; C5-C6-C7-F8 -126°; O3-C4-C10-C11 67°,1.12

C#CCC[C@H](CN)C(F)(F)F:

conformer,shape,ΔE (kcal/mol)
1,C2-C3-C4-C5 -55°; C3-C4-C5-C6 -54°; C4-C5-C6-N7 -47°; C5-C6-N7-H20 172°; C4-C5-C8-F9 -56°,0.00
2,C2-C3-C4-C5 -57°; C3-C4-C5-C6 -58°; C4-C5-C6-N7 -52°; C5-C6-N7-H20 62°; C4-C5-C8-F9 62°,1.41
3,C2-C3-C4-C5 58°; C3-C4-C5-C6 -152°; C4-C5-C6-N7 -50°; C5-C6-N7-H20 -72°; C4-C5-C8-F9 -177°,1.70
4,C2-C3-C4-C5 -57°; C3-C4-C5-C6 -76°; C4-C5-C6-N7 68°; C5-C6-N7-H20 64°; C4-C5-C8-F9 -178°,1.79
5,C2-C3-C4-C5 -74°; C3-C4-C5-C6 62°; C4-C5-C6-N7 57°; C5-C6-N7-H20 156°; C4-C5-C8-F9 73°,2.03

C=COCC[C@H]1CCCC[C@H]1COC1CCCCCCC1:

conformer,shape,ΔE (kcal/mol)
1,C1-C2-O3-C4 -1°; C2-O3-C4-C5 -179°; O3-C4-C5-C6 58°; C4-C5-C6-C7 62°; C10-C11-C12-O13 70°; C5 on C6 equatorial; C12 on C11 axial,0.00
2,C1-C2-O3-C4 -165°; C2-O3-C4-C5 75°; O3-C4-C5-C6 178°; C4-C5-C6-C7 173°; C10-C11-C12-O13 -151°; C5 on C6 equatorial; C12 on C11 axial,0.54
3,C1-C2-O3-C4 0°; C2-O3-C4-C5 -179°; O3-C4-C5-C6 56°; C4-C5-C6-C7 52°; C10-C11-C12-O13 50°; C5 on C6 axial; C12 on C11 equatorial,1.60
4,C1-C2-O3-C4 0°; C2-O3-C4-C5 -179°; O3-C4-C5-C6 -179°; C4-C5-C6-C7 76°; C10-C11-C12-O13 -62°; C5 on C6 equatorial; C12 on C11 axial,2.07
5,C1-C2-O3-C4 -1°; C2-O3-C4-C5 -79°; O3-C4-C5-C6 -68°; C4-C5-C6-C7 81°; C10-C11-C12-O13 -62°; C5 on C6 equatorial; C12 on C11 axial,2.23